## Enthalpies of homolysis, computed (isolated molecules, 298.15 K, machine-learned potential, ±2 kJ/mol)

### [N-]=[N+]=CCC(O)CC(F)(F)F

bond: radicals formed, enthalpy of homolysis (kJ/mol)
C-C: [CH]=[N+]=[N-] + [CH2]C(O)CC(F)(F)F, 366.2
C-C: [CH2]C=[N+]=[N-] + O[CH]CC(F)(F)F, 286.7
C-O: [N-]=[N+]=CC[CH]CC(F)(F)F + hydroxyl radical ([OH]), 400.6
C-C: [N-]=[N+]=CC[CH]O + [CH2]C(F)(F)F, 370.8
C-C: [CH2]C(O)CC=[N+]=[N-] + F[C](F)F, 422.4
C-F: [N-]=[N+]=CCC(O)C[C](F)F + fluorine atom ([F]), 531.7
C-H: [N-]=[N+]=[C]CC(O)CC(F)(F)F + hydrogen atom ([H]), 403.0
C-H: [N-]=[N+]=C[CH]C(O)CC(F)(F)F + hydrogen atom ([H]), 313.5
C-H: [N-]=[N+]=CC[C](O)CC(F)(F)F + hydrogen atom ([H]), 391.8
O-H: [N-]=[N+]=CCC([O])CC(F)(F)F + hydrogen atom ([H]), 448.8
C-H: [N-]=[N+]=CCC(O)[CH]C(F)(F)F + hydrogen atom ([H]), 429.5

### CON(OC(C)=O)C(=O)O

C-O: methyl radical ([CH3]) + CC(=O)ON([O])C(=O)O, 237.0
N-O: methoxy radical (C[O]) + CC(=O)O[N]C(=O)O, 209.0
N-O: CO[N]C(=O)O + CC([O])=O, 170.1
C-O: CON([O])C(=O)O + acetyl radical (C[C]=O), 271.7
C-C: CON(O[C]=O)C(=O)O + methyl radical ([CH3]), 399.8
C-N: CO[N]OC(C)=O + O=[C]O, 268.4
C-O: CON([C]=O)OC(C)=O + hydroxyl radical ([OH]), 454.0
C-H: [CH2]ON(OC(C)=O)C(=O)O + hydrogen atom ([H]), 418.0
C-H: [CH2]C(=O)ON(OC)C(=O)O + hydrogen atom ([H]), 415.2
O-H: CON(OC(C)=O)C([O])=O + hydrogen atom ([H]), 458.6

### COC(=O)CC(O)CO

C-O: methyl radical ([CH3]) + [O]C(=O)CC(O)CO, 376.2
C-O: methoxy radical (C[O]) + O=[C]CC(O)CO, 426.2
C-C: CO[C]=O + [CH2]C(O)CO, 404.8
C-C: [CH2]C(=O)OC + O[CH]CO, 357.3
C-O: COC(=O)C[CH]CO + hydroxyl radical ([OH]), 411.9
C-C: COC(=O)C[CH]O + [CH2]O, 357.9
C-O: [CH2]C(O)CC(=O)OC + hydroxyl radical ([OH]), 406.2
C-H: [CH2]OC(=O)CC(O)CO + hydrogen atom ([H]), 417.7
C-H: COC(=O)[CH]C(O)CO + hydrogen atom ([H]), 404.2
C-H: COC(=O)C[C](O)CO + hydrogen atom ([H]), 396.4
O-H: COC(=O)CC([O])CO + hydrogen atom ([H]), 460.9
C-H: COC(=O)CC(O)[CH]O + hydrogen atom ([H]), 399.0
O-H: COC(=O)CC(O)C[O] + hydrogen atom ([H]), 446.5

### N#CCC1CC1C=Cc1ccc(C#N)cc1

C-C: [C]#N + [CH2]C1CC1C=Cc1ccc(C#N)cc1, 491.6
C-C: [CH2]C#N + N#Cc1ccc(C=CC2[CH]C2)cc1, 385.6
C-C: N#CCC1[CH]C1 + [CH]=Cc1ccc(C#N)cc1, 464.3
C-C: [CH]=CC1CC1CC#N + N#Cc1cc[c]cc1, 492.2
C-C: N#CCC1CC1C=Cc1cc[c]cc1 + [C]#N, 561.5
C-H: N#C[CH]C1CC1C=Cc1ccc(C#N)cc1 + hydrogen atom ([H]), 371.2
C-H: N#CC[C]1CC1C=Cc1ccc(C#N)cc1 + hydrogen atom ([H]), 448.5
C-H: N#CCC1[CH]C1C=Cc1ccc(C#N)cc1 + hydrogen atom ([H]), 455.9
C-H: N#CCC1C[C]1C=Cc1ccc(C#N)cc1 + hydrogen atom ([H]), 375.0
C-H: N#CCC1CC1[C]=Cc1ccc(C#N)cc1 + hydrogen atom ([H]), 446.7
C-H: N#CCC1CC1C=[C]c1ccc(C#N)cc1 + hydrogen atom ([H]), 431.4
C-H: N#CCC1CC1C=Cc1[c]cc(C#N)cc1 + hydrogen atom ([H]), 473.4
C-H: N#CCC1CC1C=Cc1c[c]c(C#N)cc1 + hydrogen atom ([H]), 479.0

### CS(=O)C1CN1

C-S: methyl radical ([CH3]) + O=[S]C1CN1, 230.8
C-S: C[S]=O + [CH]1CN1, 259.7
C-H: [CH2]S(=O)C1CN1 + hydrogen atom ([H]), 428.4
C-H: CS(=O)[C]1CN1 + hydrogen atom ([H]), 431.4
C-H: CS(=O)C1[CH]N1 + hydrogen atom ([H]), 441.0
N-H: CS(=O)C1C[N]1 + hydrogen atom ([H]), 407.7

### Nc1cc2ccc(O)cc2o1

C-N: amino radical ([NH2]) + Oc1ccc2c[c]oc2c1, 470.8
C-O: Nc1cc2cc[c]cc2o1 + hydroxyl radical ([OH]), 462.5
N-H: [NH]c1cc2ccc(O)cc2o1 + hydrogen atom ([H]), 326.7
C-H: Nc1[c]c2ccc(O)cc2o1 + hydrogen atom ([H]), 505.4
C-H: Nc1cc2[c]cc(O)cc2o1 + hydrogen atom ([H]), 474.4
C-H: Nc1cc2c[c]c(O)cc2o1 + hydrogen atom ([H]), 475.2
O-H: Nc1cc2ccc([O])cc2o1 + hydrogen atom ([H]), 336.1
C-H: Nc1cc2ccc(O)[c]c2o1 + hydrogen atom ([H]), 484.7

### O=C(NCBr)OCCc1ccccc1

C-N: O=[C]OCCc1ccccc1 + [NH]CBr, 424.7
C-N: [NH]C(=O)OCCc1ccccc1 + [CH2]Br, 401.8
C-Br: [CH2]NC(=O)OCCc1ccccc1 + bromine atom ([Br]), 270.6
C-O: O=[C]NCBr + [O]CCc1ccccc1, 423.4
C-O: [O]C(=O)NCBr + [CH2]Cc1ccccc1, 384.4
C-C: [CH2]OC(=O)NCBr + benzyl radical ([CH2]c1ccccc1), 326.1
C-C: [CH2]COC(=O)NCBr + phenyl radical ([c]1ccccc1), 433.1
N-H: O=C([N]CBr)OCCc1ccccc1 + hydrogen atom ([H]), 455.1
C-H: O=C(N[CH]Br)OCCc1ccccc1 + hydrogen atom ([H]), 401.7
C-H: O=C(NCBr)O[CH]Cc1ccccc1 + hydrogen atom ([H]), 415.3
C-H: O=C(NCBr)OC[CH]c1ccccc1 + hydrogen atom ([H]), 371.4
C-H: O=C(NCBr)OCCc1[c]cccc1 + hydrogen atom ([H]), 468.6
C-H: O=C(NCBr)OCCc1c[c]ccc1 + hydrogen atom ([H]), 471.1
C-H: O=C(NCBr)OCCc1cc[c]cc1 + hydrogen atom ([H]), 469.7

### Cc1ccc(C(N)=O)o1

C-C: methyl radical ([CH3]) + NC(=O)c1cc[c]o1, 473.9
C-C: Cc1cc[c]o1 + N[C]=O, 461.6
C-N: Cc1ccc([C]=O)o1 + amino radical ([NH2]), 417.9
C-H: [CH2]c1ccc(C(N)=O)o1 + hydrogen atom ([H]), 360.8
C-H: Cc1[c]cc(C(N)=O)o1 + hydrogen atom ([H]), 502.4
C-H: Cc1c[c]c(C(N)=O)o1 + hydrogen atom ([H]), 506.8
N-H: Cc1ccc(C([NH])=O)o1 + hydrogen atom ([H]), 471.4